# Conformers (calculated, gas phase, atoms numbered as in the SMILES, hydrogens last, from a machine-learned potential, ±0.1 kcal/mol)

## FCC[SiH2]C1CC1

conformer,shape,ΔE (kcal/mol)
1,F1-C2-C3-Si4 180°; C2-C3-Si4-C5 -59°; C3-Si4-C5-C6 153°,0.00
2,F1-C2-C3-Si4 -180°; C2-C3-Si4-C5 180°; C3-Si4-C5-C6 152°,0.30
3,F1-C2-C3-Si4 54°; C2-C3-Si4-C5 49°; C3-Si4-C5-C6 -82°,0.35
4,F1-C2-C3-Si4 52°; C2-C3-Si4-C5 -77°; C3-Si4-C5-C6 -83°,0.42
5,F1-C2-C3-Si4 180°; C2-C3-Si4-C5 -180°; C3-Si4-C5-C6 35°,0.66

## FCC[SiH2][C@H]1CO1

conformer,shape,ΔE (kcal/mol)
1,F1-C2-C3-Si4 179°; C2-C3-Si4-C5 59°; C3-Si4-C5-C6 -133°,0.00
2,F1-C2-C3-Si4 -178°; C2-C3-Si4-C5 -65°; C3-Si4-C5-C6 -19°,0.17
3,F1-C2-C3-Si4 49°; C2-C3-Si4-C5 -79°; C3-Si4-C5-C6 -135°,0.41
4,F1-C2-C3-Si4 179°; C2-C3-Si4-C5 177°; C3-Si4-C5-C6 -135°,0.78
5,F1-C2-C3-Si4 -180°; C2-C3-Si4-C5 -62°; C3-Si4-C5-C6 100°,1.07

## FCC[SiH2]CF

conformer,shape,ΔE (kcal/mol)
1,F1-C2-C3-Si4 48°; C2-C3-Si4-C5 43°; C3-Si4-C5-F6 50°,0.00
2,F1-C2-C3-Si4 -51°; C2-C3-Si4-C5 79°; C3-Si4-C5-F6 57°,0.20
3,F1-C2-C3-Si4 180°; C2-C3-Si4-C5 178°; C3-Si4-C5-F6 -58°,0.52
4,F1-C2-C3-Si4 -60°; C2-C3-Si4-C5 -71°; C3-Si4-C5-F6 54°,1.21
5,F1-C2-C3-Si4 -179°; C2-C3-Si4-C5 -67°; C3-Si4-C5-F6 180°,1.23

## FCC[SiH2]c1ccco1

conformer,shape,ΔE (kcal/mol)
1,F1-C2-C3-Si4 -179°; C2-C3-Si4-C5 -60°; C3-Si4-C5-C6 -118°,0.00
2,F1-C2-C3-Si4 56°; C2-C3-Si4-C5 50°; C3-Si4-C5-C6 -122°,0.34
3,F1-C2-C3-Si4 179°; C2-C3-Si4-C5 -177°; C3-Si4-C5-C6 -123°,0.52
4,F1-C2-C3-Si4 -55°; C2-C3-Si4-C5 -54°; C3-Si4-C5-C6 -117°,0.85
5,F1-C2-C3-Si4 -56°; C2-C3-Si4-C5 84°; C3-Si4-C5-C6 -23°,1.15

## FCC[SiH2]c1ccncc1

conformer,shape,ΔE (kcal/mol)
1,F1-C2-C3-Si4 180°; C2-C3-Si4-C5 59°; C3-Si4-C5-C6 -111°,0.00
2,F1-C2-C3-Si4 -52°; C2-C3-Si4-C5 89°; C3-Si4-C5-C6 -70°,0.31
3,F1-C2-C3-Si4 54°; C2-C3-Si4-C5 -91°; C3-Si4-C5-C6 -117°,0.31
4,F1-C2-C3-Si4 180°; C2-C3-Si4-C5 -180°; C3-Si4-C5-C6 -89°,0.37

## FC[SiH2]Br

conformer,shape,ΔE (kcal/mol)
1,F1-C2-Si3-Br4 180°,0.00
2,F1-C2-Si3-Br4 -66°,0.71